Distorted molecules, calculated positions (Å), relaxed positions (Å), forces (eV/Å, ±0.009) and work on the way back, half of force times distance (eV). Atoms in the order of the SMILES, hydrogens last

O=C(Cc1ccccc1)[C@H](O)c1ccc(Cl)cc1:

atom x y z x0 y0 z0 Fx Fy Fz work
O1 -2.180 0.460 -2.372 -2.279 0.457 -2.347 -1.487 0.846 0.021 0.073
C2 -1.619 -0.362 -1.694 -1.635 -0.365 -1.730 -0.095 -0.157 -0.665 0.013
C3 -0.244 -0.694 -2.107 -0.215 -0.716 -2.102 1.448 -0.118 2.192 0.028
C4 0.747 0.263 -1.452 0.752 0.250 -1.448 0.754 0.483 0.965 0.001
C5 1.841 -0.174 -0.568 1.757 -0.216 -0.604 -4.454 -2.768 -3.393 0.306
C6 2.606 0.745 0.003 2.615 0.674 0.032 4.483 -6.241 4.366 0.305
C7 2.508 2.005 -0.167 2.478 2.041 -0.174 -2.448 5.720 -2.317 0.148
C8 1.529 2.496 -1.031 1.484 2.514 -1.027 -2.369 0.191 -1.776 0.051
C9 0.552 1.647 -1.691 0.626 1.623 -1.662 2.008 -0.362 0.794 0.090
C10 -2.289 -1.040 -0.509 -2.270 -1.045 -0.515 -0.051 -0.221 0.745 -0.002
O11 -3.606 -0.480 -0.301 -3.539 -0.503 -0.287 2.567 -4.387 5.385 0.174
C12 -1.319 -0.898 0.711 -1.371 -0.898 0.689 -2.671 1.816 -1.032 0.081
C13 -1.246 0.429 1.282 -1.196 0.358 1.271 4.760 -6.292 2.710 0.327
C14 -0.294 0.591 2.329 -0.300 0.535 2.312 -1.419 -3.686 -2.730 0.131
C15 0.458 -0.523 2.755 0.422 -0.561 2.777 -1.510 -0.475 -0.289 0.033
Cl16 1.551 -0.396 4.052 1.569 -0.338 4.055 0.618 0.373 0.490 0.017
C17 0.191 -1.812 2.287 0.243 -1.823 2.234 0.815 -0.618 -1.142 0.055
C18 -0.680 -2.011 1.184 -0.660 -1.982 1.187 1.023 1.879 1.915 0.040
H19 0.003 -1.678 -1.800 0.016 -1.733 -1.785 0.346 -1.137 0.143 0.035
H20 -0.117 -0.582 -3.136 -0.138 -0.656 -3.188 -0.243 0.003 -1.720 0.047
H21 1.918 -1.297 -0.434 1.856 -1.279 -0.427 0.168 1.652 0.076 0.010
H22 3.402 0.305 0.741 3.381 0.299 0.697 -1.360 1.053 -1.355 0.041
H23 3.064 2.715 0.332 3.139 2.736 0.325 1.392 1.158 0.956 0.061
H24 1.401 3.555 -1.284 1.377 3.575 -1.198 0.448 -0.279 0.541 0.015
H25 -0.241 1.994 -2.416 -0.154 1.992 -2.315 1.083 -0.214 1.140 0.105
H26 -2.400 -2.121 -0.761 -2.345 -2.112 -0.762 0.185 0.577 0.163 0.008
H27 -3.704 0.013 -1.007 -3.704 0.094 -1.032 -1.228 4.247 -5.666 0.243
H28 -1.748 1.161 0.887 -1.759 1.202 0.895 -2.768 3.989 -1.931 0.089
H29 -0.156 1.500 2.706 -0.146 1.507 2.755 0.727 3.474 1.715 0.058
H30 0.832 -2.653 2.608 0.800 -2.662 2.623 -0.606 0.611 0.140 0.008
H31 -0.846 -2.957 0.764 -0.805 -2.965 0.754 -0.117 -1.114 -0.443 0.004

Sum of the work: 2.594 eV. Energy above the relaxed shape: 2.513 eV

CC(=O)OC1=C[C@H]1C=O:

atom x y z x0 y0 z0 Fx Fy Fz work
C1 -0.222 -0.049 -2.896 -0.176 -0.174 -2.854 4.755 -10.968 0.654 0.809
C2 0.094 -0.190 -1.587 0.202 -0.043 -1.416 15.876 12.146 0.084 1.757
O3 1.205 0.596 -0.999 1.114 0.573 -0.956 -3.715 -3.251 -4.012 0.120
O4 -0.474 -0.642 -0.725 -0.671 -0.776 -0.630 -11.492 -10.114 10.327 2.300
C5 -0.486 -0.710 0.642 -0.541 -0.596 0.698 0.405 3.873 2.728 0.286
C6 -0.959 -1.002 1.918 -0.695 -1.078 1.878 3.026 6.641 -8.312 0.313
C7 -0.163 0.456 1.582 -0.364 0.426 1.761 -7.691 0.324 2.590 1.000
C8 1.002 0.941 2.236 1.008 0.880 2.103 2.962 -9.677 -6.925 0.765
O9 1.105 1.933 2.739 1.257 1.956 2.590 1.282 6.974 4.458 -0.154
H10 0.460 0.324 -3.409 0.565 0.325 -3.465 5.717 3.974 -4.081 0.416
H11 -0.168 -1.220 -3.305 -0.248 -1.225 -3.121 -0.500 2.482 0.758 0.084
H12 -1.057 0.209 -3.034 -1.156 0.276 -3.010 -11.737 3.883 -2.215 0.684
H13 -0.943 -1.828 2.367 -0.960 -1.849 2.573 -0.368 -6.315 4.264 0.509
H14 -1.047 1.302 2.079 -1.139 1.163 1.959 1.927 -2.077 -2.479 0.204
H15 1.848 0.089 1.712 1.803 0.142 1.888 -0.449 2.106 2.161 0.256

Sum of the work: 9.349 eV. Energy above the relaxed shape: 9.911 eV

C=C(C)[C@@H]1[C@H]2[C@H](c3ccc(Cl)cc3)[C@@H]12:

atom x y z x0 y0 z0 Fx Fy Fz work
C1 -3.265 -1.275 -0.756 -3.274 -1.254 -0.826 0.508 -0.642 -1.978 0.060
C2 -2.344 -1.007 -1.741 -2.410 -0.944 -1.794 -4.103 0.075 0.255 0.131
C3 -2.579 -1.459 -3.186 -2.530 -1.501 -3.181 3.552 -1.021 0.218 0.109
C4 -1.334 -0.026 -1.528 -1.243 -0.043 -1.584 4.530 1.372 0.094 0.192
C5 -0.111 -0.633 -0.696 -0.083 -0.562 -0.783 -0.875 5.085 -0.970 0.210
C6 0.574 0.719 -0.334 0.537 0.748 -0.412 -2.377 0.101 -2.207 0.132
C7 1.347 0.860 0.883 1.398 0.808 0.798 1.473 -0.111 -1.940 0.123
C8 1.081 0.101 1.979 1.110 0.063 1.944 0.433 -0.546 0.969 0.000
C9 1.962 0.078 3.025 1.931 0.122 3.061 -1.233 -0.955 2.343 0.040
C10 3.046 0.900 3.031 3.057 0.936 3.033 -0.351 -0.772 1.396 -0.014
Cl11 4.080 1.000 4.337 4.089 1.010 4.423 1.039 -0.171 1.797 0.081
C12 3.304 1.682 2.008 3.365 1.687 1.910 0.710 1.181 -4.976 0.268
C13 2.555 1.539 0.807 2.532 1.618 0.800 0.101 3.287 -0.259 0.130
C14 -0.939 0.586 -0.171 -0.936 0.528 -0.240 0.806 -2.306 -2.345 0.149
H15 -3.171 -0.815 0.219 -3.191 -0.841 0.169 -0.185 -0.286 -0.008 0.006
H16 -4.102 -1.956 -1.031 -4.094 -1.933 -1.013 0.674 0.614 0.709 0.016
H17 -1.599 -2.073 -3.454 -1.628 -2.053 -3.452 -1.824 1.129 0.192 0.038
H18 -3.372 -2.161 -3.256 -3.386 -2.167 -3.267 -0.851 -0.367 -0.082 0.008
H19 -2.638 -0.670 -3.960 -2.643 -0.697 -3.910 -0.138 -0.195 0.755 0.022
H20 -1.051 0.589 -2.475 -0.993 0.568 -2.451 -0.344 -1.030 1.665 0.021
H21 0.113 -1.595 -0.391 0.098 -1.550 -0.400 0.013 -1.595 0.734 -0.039
H22 0.864 1.393 -1.194 0.858 1.401 -1.222 -0.061 -0.854 0.961 -0.017
H23 0.263 -0.556 1.991 0.236 -0.575 1.966 -1.119 -0.585 0.056 0.020
H24 1.744 -0.454 3.975 1.706 -0.454 3.946 0.113 0.059 -0.996 0.012
H25 4.208 2.238 1.936 4.245 2.314 1.905 0.429 0.553 0.310 0.024
H26 2.766 2.301 -0.103 2.770 2.201 -0.080 -0.371 -2.215 2.135 0.135
H27 -1.532 0.607 0.689 -1.521 0.566 0.661 -0.550 0.195 1.174 -0.023

Sum of the work: 1.832 eV. Energy above the relaxed shape: 1.880 eV